Torsional energies, calculated (gas phase, the rest relaxed at each angle, atoms numbered as in the SMILES, hydrogens last, from a machine-learned potential, ±0.4 kJ/mol)

C=C[C@@H]1C=CCCC1:

| C1-C2-C3-C4 angle (degrees) | relative energy (kJ/mol) |
| --- | --- |
| 0 | 3.0 |
| 30 | 3.5 |
| 60 | 9.7 |
| 90 | 9.3 |
| 120 | 3.7 |
| 150 | 6.1 |
| 180 | 10.2 |
| 210 | 4.0 |
| 240 | 0.0 |
| 270 | 3.9 |
| 300 | 10.2 |
| 330 | 8.8 |

C[S@@](=O)c1cc[nH]c(=O)c1:

| C1-S2-C4-C5 angle (degrees) | relative energy (kJ/mol) |
| --- | --- |
| 0 | 22.2 |
| 30 | 14.0 |
| 60 | 1.5 |
| 90 | 2.5 |
| 120 | 12.4 |
| 150 | 18.8 |
| 180 | 14.5 |
| 210 | 8.1 |
| 240 | 1.7 |
| 270 | 0.1 |
| 300 | 6.0 |
| 330 | 17.5 |

C=C[C@@H](C)C#N:

| C1-C2-C3-C4 angle (degrees) | relative energy (kJ/mol) |
| --- | --- |
| 0 | 4.3 |
| 30 | 8.0 |
| 60 | 10.7 |
| 90 | 5.4 |
| 120 | 2.8 |
| 150 | 7.5 |
| 180 | 11.4 |
| 210 | 4.3 |
| 240 | 0.0 |
| 270 | 4.6 |
| 300 | 12.0 |
| 330 | 9.3 |

COC(=O)c1cncs1:

| O2-C3-C5-C6 angle (degrees) | relative energy (kJ/mol) |
| --- | --- |
| 0 | 0.1 |
| 30 | 5.1 |
| 60 | 18.4 |
| 90 | 28.5 |
| 120 | 18.8 |
| 150 | 5.3 |
| 180 | 0.0 |
| 210 | 5.3 |
| 240 | 18.8 |
| 270 | 28.5 |
| 300 | 18.4 |
| 330 | 5.1 |